Calculated deprotonation enthalpies (isolated molecules, 298.15 K, machine-learned potential, ±0.5 kcal/mol):

**NCNC(=S)NS**

ion formed: atom, deprotonation enthalpy (kcal/mol)
- NCNC(=S)N[S-]: S, 325.2
- NCNC(=S)[N-]S: N, 335.3
- NC[N-]C(=S)NS: N, 340.9

**C=CC(OC(C)=O)OC(=O)CC(N)=O**

- C=CC(OC(C)=O)OC(=O)[CH-]C(N)=O: C, 337.4
- C=CC(OC(C)=O)OC(=O)CC([NH-])=O: N, 350.7
- C=CC(OC([CH2-])=O)OC(=O)CC(N)=O: C, 356.3

**C#CC(C)CCC**

- [C-]#CC(C)CCC: C, 379.3

**Nc1cccc(Cc2ccccc2)c1**

- [NH-]c1cccc(Cc2ccccc2)c1: N, 364.2

**Cc1ccnc(N(CO)Cc2ncns2)c1**

- Cc1ccnc(N(C[O-])Cc2ncns2)c1: O, 353.1

**O=[N+]([O-])C(Br)CO**

- O=[N+]([O-])[C-](Br)CO: C, 337.8
- O=[N+]([O-])C(Br)C[O-]: O, 351.5

**CC(=O)c1ccc(C(=O)O)nc1**

- CC(=O)c1ccc(C(=O)[O-])nc1: O, 339.0
- [CH2-]C(=O)c1ccc(C(=O)O)nc1: C, 346.9

**CC(=O)C1CCCC1CO**

- CC(=O)[C-]1CCCC1CO: C, 353.2
- [CH2-]C(=O)C1CCCC1CO: C, 355.1
- CC(=O)C1CCCC1C[O-]: O, 364.7

**COC(O)(CC(C)=O)CN(C)C**

- COC(O)([CH-]C(C)=O)CN(C)C: C, 350.6
- [CH2-]C(=O)CC(O)(CN(C)C)OC: C, 355.5
- COC([O-])(CC(C)=O)CN(C)C: O, 356.5

**NC1CCN(Br)C(=O)C1**

- NC1[CH-]C(=O)N(Br)CC1: C, 362.1
- [NH-]C1CCN(Br)C(=O)C1: N, 379.4